**Calculated proton affinities (isolated molecules, 298.15 K, ±2 kJ/mol)**

CC(=O)OCN=CCN(C)C:

ion formed: atom; proton affinity (kJ/mol)
CC(=O)OCN=CC[NH+](C)C: N; 976.9
CC(=O)OC[NH+]=CCN(C)C: N; 959.1
CC(=O)[OH+]CN=CCN(C)C: O; 792.6

CC(=O)Oc1ccc(C(F)(F)F)nn1:

CC(=O)Oc1ccc(C(F)(F)F)n[nH+]1: N; 898.4
CC(=O)Oc1ccc(C(F)(F)F)[nH+]n1: N; 880.9

CC(=O)Cc1ccc(C)cc1:

CC(=[OH+])Cc1ccc(C)cc1: O; 862.5

O=CC1CC(Cc2ccccc2)OC1=O:

O=CC1CC(Cc2ccccc2)OC1=[OH+]: O; 862.7
O=CC1CC(Cc2ccccc2)[OH+]C1=O: O; 774.2

O=Cc1ccc2nc(C=O)[nH]c2c1:

O=Cc1ccc2[nH+]c(C=O)[nH]c2c1: N; 892.8
O=Cc1nc2ccc(C=[OH+])cc2[nH]1: O; 838.3
O=Cc1ccc2nc(C=[OH+])[nH]c2c1: O; 814.0

CS(=O)(=O)c1ccc2cccc(C(N)=O)c2c1:

CS(=O)(=O)c1ccc2cccc(C(N)=[OH+])c2c1: O; 885.7
CS(=O)(=[OH+])c1ccc2cccc(C(N)=O)c2c1: O; 850.3

C#Cc1cc(NC(C)=O)on1:

C#Cc1cc(NC(C)=O)o[nH+]1: N; 884.3
C#Cc1cc(NC(C)=[OH+])on1: O; 845.3

C#Cc1ccc(C(C)(C)C)nn1:

C#Cc1ccc(C(C)(C)C)[nH+]n1: N; 949.4
C#Cc1ccc(C(C)(C)C)n[nH+]1: N; 944.3

CCc1ccc(F)cn1:

CCc1ccc(F)c[nH+]1: N; 927.5

N#Cc1ccc(C2C=CCC2)cc1:

[NH+]#Cc1ccc(C2C=CCC2)cc1: N; 830.3